Relaxed molecules: computed positions (Å); atoms in the order of the SMILES, hydrogens last

# COO/C=C/CF

Double bond: C4=C5

C4=C5 E: O3 and C6 on opposite sides

14
COO/C=C/CF
C -1.437 -0.221 -2.002
O -1.743 0.335 -0.732
O -0.790 1.403 -0.543
C 0.196 0.999 0.300
C 0.326 -0.171 0.921
C 1.491 -0.410 1.807
F 2.345 -1.362 1.244
H -0.435 -0.650 -2.005
H -1.535 0.529 -2.783
H -2.178 -1.005 -2.139
H 0.903 1.811 0.411
H -0.403 -0.956 0.790
H 2.072 0.501 1.954
H 1.190 -0.803 2.777

# O=C(O)CC(=O)/C=C(\O)c1ccc(F)cc1

Double bonds: O1=C2, C5=O6, C7=C8
Aromatic bonds: C10:C11, C10:C16, C11:C12, C12:C13, C13:C15, C15:C16

C7=C8 Z: C5 and O9 on the same side

25
O=C(O)CC(=O)/C=C(\O)c1ccc(F)cc1
O 1.721 4.060 -3.240
C 0.838 3.255 -3.138
O -0.414 3.518 -3.516
C 1.108 1.845 -2.622
C -0.008 1.194 -1.844
O -1.187 1.327 -2.245
C 0.322 0.418 -0.694
C -0.655 -0.230 0.022
O -1.926 -0.165 -0.331
C -0.398 -1.051 1.212
C 0.822 -0.990 1.891
C 1.049 -1.776 3.009
C 0.041 -2.623 3.436
F 0.256 -3.385 4.514
C -1.183 -2.705 2.794
C -1.398 -1.908 1.679
H -0.979 2.764 -3.261
H 1.277 1.223 -3.507
H 2.033 1.869 -2.055
H 1.355 0.325 -0.406
H -1.966 0.408 -1.140
H 1.596 -0.314 1.562
H 1.982 -1.738 3.550
H -1.941 -3.377 3.167
H -2.344 -1.948 1.160